Bond lengths and angles of CC(=O)Nc1ccc(CO)cc1C(=O)O, calculated (isolated molecules, atoms numbered as in the SMILES, hydrogens last)

bond     length (Å)
C1-C2    1.510
C2=O3    1.215
C2-N4    1.375
N4-C5    1.391
C5:C6    1.399
C6:C7    1.387
C7:C8    1.393
C8-C9    1.502
C9-O10   1.423
C8:C11   1.387
C11:C12  1.396
C12-C13  1.476
C13=O14  1.216
C13-O15  1.343
C12:C5   1.417

angle       value (degrees)
C1-C2-O3    122.4
C1-C2-N4    112.9
O3-C2-N4    124.6
C2-N4-C5    128.6
N4-C5-C6    122.3
N4-C5-C12   119.1
C6-C5-C12   118.6
C5-C6-C7    120.1
C6-C7-C8    122.0
C7-C8-C9    121.5
C7-C8-C11   118.0
C9-C8-C11   120.6
C8-C9-O10   112.5
C8-C11-C12  121.6